## Bond dissociation enthalpies (computed, isolated molecules, 298.15 K, some bonds left out, ±1.8 kJ/mol)

### CP(C)CPc1ccc([N+](=O)[O-])cc1

{"bond": "C-H", "radicals_formed": "CP(C)CPc1c[c]c([N+](=O)[O-])cc1 + [H]", "bond_dissociation_enthalpy_kj_per_mol": 482}
{"bond": "C-H", "radicals_formed": "CP(C)CPc1[c]cc([N+](=O)[O-])cc1 + [H]", "bond_dissociation_enthalpy_kj_per_mol": 473}
{"bond": "C-H", "radicals_formed": "[CH2]P(C)CPc1ccc([N+](=O)[O-])cc1 + [H]", "bond_dissociation_enthalpy_kj_per_mol": 409}
{"bond": "C-H", "radicals_formed": "CP(C)[CH]Pc1ccc([N+](=O)[O-])cc1 + [H]", "bond_dissociation_enthalpy_kj_per_mol": 389}
{"bond": "C-P", "radicals_formed": "CP(C)C[PH] + O=[N+]([O-])c1cc[c]cc1", "bond_dissociation_enthalpy_kj_per_mol": 356}
{"bond": "P-H", "radicals_formed": "CP(C)C[P]c1ccc([N+](=O)[O-])cc1 + [H]", "bond_dissociation_enthalpy_kj_per_mol": 320}
{"bond": "C-P", "radicals_formed": "[CH3] + C[P]CPc1ccc([N+](=O)[O-])cc1", "bond_dissociation_enthalpy_kj_per_mol": 308}
{"bond": "C-N", "radicals_formed": "CP(C)CPc1cc[c]cc1 + O=[N+][O-]", "bond_dissociation_enthalpy_kj_per_mol": 307}
{"bond": "C-P", "radicals_formed": "C[P]C + [CH2]Pc1ccc([N+](=O)[O-])cc1", "bond_dissociation_enthalpy_kj_per_mol": 298}
{"bond": "C-P", "radicals_formed": "[CH2]P(C)C + O=[N+]([O-])c1ccc([PH])cc1", "bond_dissociation_enthalpy_kj_per_mol": 271}

### CP(C)PCB(O)O

{"bond": "B-O", "radicals_formed": "CP(C)PC[B]O + [OH]", "bond_dissociation_enthalpy_kj_per_mol": 627}
{"bond": "O-H", "radicals_formed": "CP(C)PCB([O])O + [H]", "bond_dissociation_enthalpy_kj_per_mol": 481}
{"bond": "C-B", "radicals_formed": "[CH2]PP(C)C + O[B]O", "bond_dissociation_enthalpy_kj_per_mol": 419}
{"bond": "C-H", "radicals_formed": "[CH2]P(C)PCB(O)O + [H]", "bond_dissociation_enthalpy_kj_per_mol": 399}
{"bond": "C-H", "radicals_formed": "CP(C)P[CH]B(O)O + [H]", "bond_dissociation_enthalpy_kj_per_mol": 373}
{"bond": "P-H", "radicals_formed": "CP(C)[P]CB(O)O + [H]", "bond_dissociation_enthalpy_kj_per_mol": 318}
{"bond": "C-P", "radicals_formed": "[CH3] + C[P]PCB(O)O", "bond_dissociation_enthalpy_kj_per_mol": 295}
{"bond": "C-P", "radicals_formed": "CP(C)[PH] + [CH2]B(O)O", "bond_dissociation_enthalpy_kj_per_mol": 277}
{"bond": "P-P", "radicals_formed": "C[P]C + OB(O)C[PH]", "bond_dissociation_enthalpy_kj_per_mol": 249}

### CP(C)PCCC#N

{"bond": "C-C", "radicals_formed": "[CH2]CPP(C)C + [C]#N", "bond_dissociation_enthalpy_kj_per_mol": 500}
{"bond": "C-H", "radicals_formed": "[CH2]P(C)PCCC#N + [H]", "bond_dissociation_enthalpy_kj_per_mol": 407}
{"bond": "C-H", "radicals_formed": "CP(C)P[CH]CC#N + [H]", "bond_dissociation_enthalpy_kj_per_mol": 400}
{"bond": "C-H", "radicals_formed": "CP(C)PC[CH]C#N + [H]", "bond_dissociation_enthalpy_kj_per_mol": 381}
{"bond": "P-H", "radicals_formed": "CP(C)[P]CCC#N + [H]", "bond_dissociation_enthalpy_kj_per_mol": 332}
{"bond": "C-C", "radicals_formed": "[CH2]PP(C)C + [CH2]C#N", "bond_dissociation_enthalpy_kj_per_mol": 324}
{"bond": "C-P", "radicals_formed": "[CH3] + C[P]PCCC#N", "bond_dissociation_enthalpy_kj_per_mol": 298}
{"bond": "C-P", "radicals_formed": "CP(C)[PH] + [CH2]CC#N", "bond_dissociation_enthalpy_kj_per_mol": 289}
{"bond": "P-P", "radicals_formed": "C[P]C + N#CCC[PH]", "bond_dissociation_enthalpy_kj_per_mol": 253}

### CP(C)PCS(C)(=O)=O

{"bond": "C-H", "radicals_formed": "[CH2]S(=O)(=O)CPP(C)C + [H]", "bond_dissociation_enthalpy_kj_per_mol": 438}
{"bond": "C-H", "radicals_formed": "[CH2]P(C)PCS(C)(=O)=O + [H]", "bond_dissociation_enthalpy_kj_per_mol": 409}
{"bond": "C-H", "radicals_formed": "CP(C)P[CH]S(C)(=O)=O + [H]", "bond_dissociation_enthalpy_kj_per_mol": 396}
{"bond": "P-H", "radicals_formed": "CP(C)[P]CS(C)(=O)=O + [H]", "bond_dissociation_enthalpy_kj_per_mol": 332}
{"bond": "C-P", "radicals_formed": "[CH3] + C[P]PCS(C)(=O)=O", "bond_dissociation_enthalpy_kj_per_mol": 305}
{"bond": "C-P", "radicals_formed": "CP(C)[PH] + [CH2]S(C)(=O)=O", "bond_dissociation_enthalpy_kj_per_mol": 303}
{"bond": "C-S", "radicals_formed": "CP(C)PC[S](=O)=O + [CH3]", "bond_dissociation_enthalpy_kj_per_mol": 301}
{"bond": "C-S", "radicals_formed": "[CH2]PP(C)C + C[S](=O)=O", "bond_dissociation_enthalpy_kj_per_mol": 282}
{"bond": "P-P", "radicals_formed": "C[P]C + CS(=O)(=O)C[PH]", "bond_dissociation_enthalpy_kj_per_mol": 256}

### CPB(O)O

{"bond": "B-O", "radicals_formed": "CP[B]O + [OH]", "bond_dissociation_enthalpy_kj_per_mol": 607}
{"bond": "O-H", "radicals_formed": "CPB([O])O + [H]", "bond_dissociation_enthalpy_kj_per_mol": 418}
{"bond": "C-H", "radicals_formed": "[CH2]PB(O)O + [H]", "bond_dissociation_enthalpy_kj_per_mol": 404}
{"bond": "B-P", "radicals_formed": "C[PH] + O[B]O", "bond_dissociation_enthalpy_kj_per_mol": 344}
{"bond": "P-H", "radicals_formed": "C[P]B(O)O + [H]", "bond_dissociation_enthalpy_kj_per_mol": 338}
{"bond": "C-P", "radicals_formed": "[CH3] + OB(O)[PH]", "bond_dissociation_enthalpy_kj_per_mol": 303}

### CPBr

{"bond": "C-H", "radicals_formed": "[CH2]PBr + [H]", "bond_dissociation_enthalpy_kj_per_mol": 413}
{"bond": "P-H", "radicals_formed": "C[P]Br + [H]", "bond_dissociation_enthalpy_kj_per_mol": 320}
{"bond": "C-P", "radicals_formed": "[CH3] + [PH]Br", "bond_dissociation_enthalpy_kj_per_mol": 298}
{"bond": "Br-P", "radicals_formed": "C[PH] + [Br]", "bond_dissociation_enthalpy_kj_per_mol": 286}

### CPC

{"bond": "C-H", "radicals_formed": "[CH2]PC + [H]", "bond_dissociation_enthalpy_kj_per_mol": 408}
{"bond": "P-H", "radicals_formed": "C[P]C + [H]", "bond_dissociation_enthalpy_kj_per_mol": 335}
{"bond": "C-P", "radicals_formed": "[CH3] + C[PH]", "bond_dissociation_enthalpy_kj_per_mol": 305}

### CPC(=O)O

{"bond": "C-O", "radicals_formed": "CP[C]=O + [OH]", "bond_dissociation_enthalpy_kj_per_mol": 427}
{"bond": "C-H", "radicals_formed": "[CH2]PC(=O)O + [H]", "bond_dissociation_enthalpy_kj_per_mol": 414}
{"bond": "P-H", "radicals_formed": "C[P]C(=O)O + [H]", "bond_dissociation_enthalpy_kj_per_mol": 337}
{"bond": "C-P", "radicals_formed": "[CH3] + O=C(O)[PH]", "bond_dissociation_enthalpy_kj_per_mol": 315}
{"bond": "C-P", "radicals_formed": "C[PH] + O=[C]O", "bond_dissociation_enthalpy_kj_per_mol": 300}